# Computed conformers (gas phase, atoms numbered as in the SMILES, hydrogens last, machine-learned potential, ±0.1 kcal/mol)

## CS(=O)(=O)c1cncc2c1[C@@H](S(=O)(=O)[C@]1([N+](=O)[O-])CNCSC1)O2

{"conformer": "1", "shape": "C1-S2-C5-C6 103°; C10-C11-S12-O13 -89°; C11-S12-C15-N16 151°; S12-C15-N16-O17 69°; S12 on C15 equatorial; N16 on C15 axial", "energy_above_the_lowest_kcal_per_mol": 0.00}
{"conformer": "2", "shape": "C1-S2-C5-C6 100°; C10-C11-S12-O13 -79°; C11-S12-C15-N16 40°; S12-C15-N16-O17 100°; S12 on C15 axial; N16 on C15 equatorial; hydrogen bond N20-H···O14 2.24 Å", "energy_above_the_lowest_kcal_per_mol": 0.57}
{"conformer": "3", "shape": "C1-S2-C5-C6 101°; C10-C11-S12-O13 55°; C11-S12-C15-N16 55°; S12-C15-N16-O17 -75°", "energy_above_the_lowest_kcal_per_mol": 1.43}
{"conformer": "4", "shape": "C1-S2-C5-C6 86°; C10-C11-S12-O13 101°; C11-S12-C15-N16 -72°; S12-C15-N16-O17 -112°", "energy_above_the_lowest_kcal_per_mol": 2.61}
{"conformer": "5", "shape": "C1-S2-C5-C6 -104°; C10-C11-S12-O13 -96°; C11-S12-C15-N16 31°; S12-C15-N16-O17 58°; S12 on C15 equatorial; N16 on C15 axial", "energy_above_the_lowest_kcal_per_mol": 2.88}

## CS(=O)(=O)c1cncc2ccccc12

{"conformer": "1", "shape": "C1-S2-C5-C6 106°", "energy_above_the_lowest_kcal_per_mol": 0.00}
{"conformer": "2", "shape": "C1-S2-C5-C6 0°", "energy_above_the_lowest_kcal_per_mol": 2.61}

## CS(=O)(=O)c1cncc2nnccc12

{"conformer": "1", "shape": "C1-S2-C5-C6 -103°", "energy_above_the_lowest_kcal_per_mol": 0.00}
{"conformer": "2", "shape": "C1-S2-C5-C6 1°", "energy_above_the_lowest_kcal_per_mol": 2.40}

## CS(=O)(=O)c1cnccc1/C=N/O

{"conformer": "1", "shape": "C1-S2-C5-C6 109°; C9-C10-C11-N12 -21°; C11-N12-O13-H21 180°", "energy_above_the_lowest_kcal_per_mol": 0.00}
{"conformer": "2", "shape": "C1-S2-C5-C6 0°; C9-C10-C11-N12 -2°; C11-N12-O13-H21 180°", "energy_above_the_lowest_kcal_per_mol": 2.75}
{"conformer": "3", "shape": "C1-S2-C5-C6 102°; C9-C10-C11-N12 -134°; C11-N12-O13-H21 178°", "energy_above_the_lowest_kcal_per_mol": 3.01}

## CS(=O)(=O)c1cncn1COc1ccc2c(c1)CC2

{"conformer": "1", "shape": "C1-S2-C5-C6 -103°; C8-N9-C10-O11 97°; N9-C10-O11-C12 -70°; C10-O11-C12-C13 94°", "energy_above_the_lowest_kcal_per_mol": 0.00}
{"conformer": "2", "shape": "C1-S2-C5-C6 97°; C8-N9-C10-O11 -106°; N9-C10-O11-C12 -170°; C10-O11-C12-C13 72°", "energy_above_the_lowest_kcal_per_mol": 0.78}
{"conformer": "3", "shape": "C1-S2-C5-C6 98°; C8-N9-C10-O11 -102°; N9-C10-O11-C12 -175°; C10-O11-C12-C13 180°", "energy_above_the_lowest_kcal_per_mol": 0.90}
{"conformer": "4", "shape": "C1-S2-C5-C6 102°; C8-N9-C10-O11 -117°; N9-C10-O11-C12 73°; C10-O11-C12-C13 -173°", "energy_above_the_lowest_kcal_per_mol": 1.15}
{"conformer": "5", "shape": "C1-S2-C5-C6 102°; C8-N9-C10-O11 -120°; N9-C10-O11-C12 74°; C10-O11-C12-C13 -178°", "energy_above_the_lowest_kcal_per_mol": 1.17}

## CS(=O)(=O)c1cnn(C(=O)N(c2ccsc2)C(F)F)n1

{"conformer": "1", "shape": "C1-S2-C5-C6 -120°; N7-N8-C9-O10 -36°; N8-C9-N11-C12 -26°; C9-N11-C12-C13 122°; C9-N11-C17-F18 101°", "energy_above_the_lowest_kcal_per_mol": 0.00}
{"conformer": "2", "shape": "C1-S2-C5-C6 125°; N7-N8-C9-O10 38°; N8-C9-N11-C12 25°; C9-N11-C12-C13 49°; C9-N11-C17-F18 136°", "energy_above_the_lowest_kcal_per_mol": 0.21}
{"conformer": "3", "shape": "C1-S2-C5-C6 129°; N7-N8-C9-O10 -134°; N8-C9-N11-C12 24°; C9-N11-C12-C13 53°; C9-N11-C17-F18 136°", "energy_above_the_lowest_kcal_per_mol": 0.51}
{"conformer": "4", "shape": "C1-S2-C5-C6 137°; N7-N8-C9-O10 141°; N8-C9-N11-C12 -27°; C9-N11-C12-C13 -52°; C9-N11-C17-F18 106°", "energy_above_the_lowest_kcal_per_mol": 1.35}
{"conformer": "5", "shape": "C1-S2-C5-C6 122°; N7-N8-C9-O10 -31°; N8-C9-N11-C12 168°; C9-N11-C12-C13 -135°; C9-N11-C17-F18 122°", "energy_above_the_lowest_kcal_per_mol": 3.55}